Bond lengths and angles of C=C/C=C(/C(=O)OC)C(=O)C1CCC1, calculated (isolated molecules, atoms numbered as in the SMILES, hydrogens last)

bond	length (Å)
C1=C2	1.340
C2-C3	1.449
C3=C4	1.350
C4-C5	1.481
C5=O6	1.209
C5-O7	1.342
O7-C8	1.432
C4-C9	1.499
C9=O10	1.216
C9-C11	1.505
C11-C12	1.552
C12-C13	1.543
C13-C14	1.543
C14-C11	1.547

angle	value (degrees)
C1-C2-C3	120.6
C2-C3-C4	126.8
C3-C4-C5	120.8
C3-C4-C9	122.6
C5-C4-C9	116.6
C4-C5-O6	123.4
C4-C5-O7	113.5
O6-C5-O7	123.1
C5-O7-C8	114.2
C4-C9-O10	120.4
C4-C9-C11	118.7
O10-C9-C11	120.8
C9-C11-C12	116.8
C9-C11-C14	116.6